Tautomers (computed, gas phase, 298.15 K, machine-learned potential, ±0.4 kcal/mol)

tautomer A	tautomer B	ΔH (A to B) (kcal/mol)	ΔG (A to B) (kcal/mol)
CSC=CCC(=O)O	CSC=CC=C(O)O	18.5	19.9
CCC1COC(=O)C1	CCC1C=C(O)OC1	24.4	24.1
NC[N+](=O)[O-]	NC=[N+]([O-])O	8.7	8.8
COCC(C)(C)C(C)=O	C=C(O)C(C)(C)COC	10.4	11.4